Relaxed molecules, calculated positions (Å). Atoms in no particular order

{"atoms": ["C", "H", "C", "H", "N", "H", "H", "H", "C", "C", "H", "C", "H", "H", "C", "H", "H", "H", "H", "H", "H", "H", "H", "C", "C", "O", "C", "C", "C", "H", "O", "H", "H"],
 "positions": [[0.795, 0.79, 0.585], [1.965, 0.736, -2.579], [-1.371, -2.421, 0.019], [0.601, 1.652, -1.951], [1.461, 0.278, -0.618], [-1.166, 1.314, 1.264], [3.157, -0.772, -1.205], [-1.245, -4.458, 0.606], [-0.682, 1.075, 0.315], [2.76, -0.293, -0.311], [-2.116, -3.408, 1.748], [-1.41, -0.079, -0.344], [-2.881, -0.254, -2.628], [1.397, 2.925, 0.622], [1.453, 2.001, 1.189], [2.16, 1.092, 2.951], [0.846, -0.021, 1.316], [-0.362, -3.327, 1.665], [-3.421, 0.57, 0.277], [-4.477, 0.358, -1.92], [-0.923, -0.362, -1.275], [2.548, 2.888, 2.761], [2.255, 2.077, -1.464], [1.577, 1.243, -1.697], [-1.263, -3.481, 1.076], [-1.301, -1.194, 0.573], [-2.854, 0.229, -0.583], [2.09, 1.995, 2.36], [-3.437, 0.109, -1.774], [3.489, 0.453, 0.035], [-1.504, -2.623, -1.159], [-0.794, 1.955, -0.323], [2.651, -1.05, 0.466]]}

Bonds of each atom but hydrogen, with their lengths:
C1: N5 1.467, C9 1.528, C15 1.505, H17 1.093
C3: C25 1.501, O26 1.348, O31 1.203
N5: C1 1.467, C10 1.452, C24 1.452
C9: C1 1.528, H6 1.092, C12 1.515, H32 1.093
C10: N5 1.452, H7 1.089, H30 1.099, H33 1.090
C12: C9 1.515, H21 1.088, O26 1.448, C27 1.496
C15: C1 1.505, H14 1.086, C28 1.333
C24: H2 1.089, H4 1.088, N5 1.452, H23 1.100
C25: C3 1.501, H8 1.084, H11 1.088, H18 1.087
O26: C3 1.348, C12 1.448
C27: C12 1.496, H19 1.085, C29 1.331
C28: C15 1.333, H16 1.081, H22 1.081
C29: H13 1.082, H20 1.079, C27 1.331
O31: C3 1.203

Double bonds: C3=O31, C15=C28, C27=C29

C12 [C@@H]: H21, C9, O26 clockwise seen from C27
C1 [C@H]: H17, C15, N5 anticlockwise seen from C9

SMILES: C=C[C@@H](C[C@H](C=C)N(C)C)OC(C)=O

Atoms in the order of the SMILES: C29, C27, C12, C9, C1, C15, C28, N5, C24, C10, O26, C3, C25, O31

---

{"atoms": ["H", "H", "C", "H", "C", "N", "H", "O", "H", "C", "H", "S", "O", "H", "C", "H", "C", "H", "C", "C", "C", "H", "H", "C"],
 "positions": [[1.695, -2.832, 1.517], [0.631, 1.826, -0.234], [-2.271, 0.565, -1.393], [1.053, -0.179, -1.479], [2.557, -0.962, 1.019], [-2.623, 2.701, -0.346], [-0.2, -0.819, -2.554], [3.766, -1.53, 1.183], [-2.703, -0.289, -1.895], [-0.421, 1.741, -0.468], [-4.142, 1.596, -1.185], [-0.229, -2.006, -0.554], [2.41, 0.094, 0.456], [-0.957, 3.621, 0.424], [-1.314, 2.743, -0.098], [1.527, -1.581, 2.732], [0.082, -1.436, 1.139], [-0.105, -0.364, 1.185], [1.468, -1.777, 1.656], [0.015, -0.494, -1.536], [-3.078, 1.618, -0.988], [4.408, -0.927, 0.789], [-0.664, -1.928, 1.76], [-0.903, 0.62, -1.135]]}

Bonds of each atom but hydrogen, with their lengths:
C3: H9 1.081, C21 1.387, C24 1.393
C5: O8 1.346, O13 1.206, C19 1.502
N6: C15 1.333, C21 1.339
O8: C5 1.346, H22 0.965
C10: H2 1.081, C15 1.392, C24 1.391
S12: C17 1.813, C20 1.819
O13: C5 1.206
C15: N6 1.333, C10 1.392, H14 1.082
C17: S12 1.813, H18 1.089, C19 1.518, H23 1.088
C19: H1 1.088, C5 1.502, H16 1.095, C17 1.518
C20: H4 1.086, H7 1.090, S12 1.819, C24 1.498
C21: C3 1.387, N6 1.339, H11 1.082
C24: C3 1.393, C10 1.391, C20 1.498

Double bond: C5=O13
Aromatic bonds: C3:C21, C3:C24, N6:C15, N6:C21, C10:C15, C10:C24

SMILES: O=C(O)CCSCc1ccncc1

Atoms in the order of the SMILES: O13, C5, O8, C19, C17, S12, C20, C24, C3, C21, N6, C15, C10